**Isomers (calculated, gas phase, 298.15 K)**

C13H13BrS (±0.7 kcal/mol):

isomer	ΔH relative to the lowest isomer listed (kcal/mol)
Cc1ccc(C[C@H](Br)c2cccs2)cc1	0.0
Br[C@H](CCc1ccccc1)c1cccs1	1.5

C9H16O (±0.5 kcal/mol):

isomer	ΔH relative to the lowest isomer listed (kcal/mol)
C=CC[C@H]1CC[C@@H]1COC	53.1
CO[C@]12CCCCC[C@H]1C2	37.2
C1CC[C@H]2CCO[C@H]2CC1	15.2
C=CCO[C@H](C=C)C(C)C	46.1
CC(=O)[C@H]1CCCC[C@@H]1C	0.0
CC(=O)C[C@H](C)CC1CC1	26.7

C9H16 (±0.19 kcal/mol):

isomer	ΔH relative to the lowest isomer listed (kcal/mol)
C=CC[C@H]1CC[C@@H](C)C1	0.0
C=CC[C@H]1CC[C@H](C)C1	0.2

C6H11N (±0.17 kcal/mol):

isomer	ΔH relative to the lowest isomer listed (kcal/mol)
C=CC[C@H]1N[C@@H]1C	0.0
C=CC[C@H]1N[C@H]1C	0.7

C9H16O3S (±0.6 kcal/mol):

isomer	ΔH relative to the lowest isomer listed (kcal/mol)
C[S@](=O)[C@@H]1CC[C@@H](CC(=O)O)CC1	0.0
CC(=O)O[C@@H]1CC[C@@H]([S@](C)=O)CC1	5.7
CC(=O)[C@@H]1CC[C@@H](S(C)(=O)=O)CC1	3.5
COC[C@H]1CCC=C[C@@H]1S(C)(=O)=O	31.2
CS(=O)(=O)[C@@H]1CC[C@@H]([C@H]2CO2)CC1	31.9
CC(=O)[C@H]1CCC[C@H](S(C)(=O)=O)C1	2.8

C11H13NO2 (±0.2 kcal/mol):

isomer	ΔH relative to the lowest isomer listed (kcal/mol)
CC(=O)C/C(O)=C/c1ccc(N)cc1	0.0
CC(=O)C/C(O)=C\c1ccc(N)cc1	2.1

C13H16OS (±0.7 kcal/mol):

isomer	ΔH relative to the lowest isomer listed (kcal/mol)
CC(C)(C)c1ccccc1C(=O)[C@H]1CS1	21.8
CS[C@H]1CCc2ccccc2[C@@H]1C(C)=O	0.0
CSc1cccc(C(=O)C2CCCC2)c1	5.6

C5H12N2O2 (±0.4 kcal/mol):

isomer	ΔH relative to the lowest isomer listed (kcal/mol)
NN[C@H]1CO[C@@H](CO)C1	40.5
CCCOC(=O)C(N)N	0.0